Conformers of C[Si](C)(C)C1=C[C@H]1CF, computed (isolated molecules, atoms numbered as in the SMILES, hydrogens last, from a machine-learned potential, ±0.1 kcal/mol):

conformer: shape | energy above the lowest (kcal/mol)
1: C1-Si2-C5-C6 -109°; C6-C7-C8-F9 137° | 0.00
2: C1-Si2-C5-C6 116°; C6-C7-C8-F9 -83° | 0.75
3: C1-Si2-C5-C6 -118°; C6-C7-C8-F9 32° | 1.67